**Reaction energies, calculated (isolated molecules, 298.15 K, machine-learned potential, ±0.03 eV)**

reaction	type	ΔH (eV)
C=CCC(=O)c1cccc([N+](=O)[O-])c1 + hydrogen, [H][H] ⇌ C=CCC(O)c1cccc([N+](=O)[O-])c1	hydrogenation of the C=O bond	-0.661
C=CCC(=O)c1cccc([N+](=O)[O-])c1 + bromine, BrBr ⇌ O=C(CC(Br)CBr)c1cccc([N+](=O)[O-])c1	addition of bromine to the C=C bond	-1.287
C=CCC(=O)c1cccc([N+](=O)[O-])c1 + hydroxylamine, NO ⇌ C=CCC(=NO)c1cccc([N+](=O)[O-])c1 + water, O	oxime formation	-0.499
C=CCC(=O)c1cccc([N+](=O)[O-])c1 + hydrogen chloride, Cl ⇌ CC(Cl)CC(=O)c1cccc([N+](=O)[O-])c1	addition of hydrogen chloride to the C=C bond	-0.777
C=CCC(=O)c1cccc([N+](=O)[O-])c1 + hydrogen chloride, Cl ⇌ O=C(CCCCl)c1cccc([N+](=O)[O-])c1	addition of hydrogen chloride to the C=C bond	-0.719
C=CCC(=O)c1cccc([N+](=O)[O-])c1 + nitric acid, O[N+](=O)[O-] ⇌ C=CCC(=O)c1ccc([N+](=O)[O-])c([N+](=O)[O-])c1 + water, O	nitration of the aromatic ring with nitric acid	-0.785
C=CCC(=O)c1cccc([N+](=O)[O-])c1 + water, O ⇌ O=C(CCCO)c1cccc([N+](=O)[O-])c1	addition of water to the C=C bond	-0.456
C=CCC(=O)c1cccc([N+](=O)[O-])c1 + methane, C ⇌ C=CCC=O + Cc1cccc([N+](=O)[O-])c1	exchange of groups with methane	0.400
C=CCC(=O)c1ccccc1 + water, O ⇌ O=C(CCCO)c1ccccc1	addition of water to the C=C bond	-0.448
C=CCC(=O)c1ccccc1 + hydrogen bromide, Br ⇌ O=C(CCCBr)c1ccccc1	addition of hydrogen bromide to the C=C bond	-0.821
C=CCC(=O)c1ccccc1 + hydrogen chloride, Cl ⇌ CC(Cl)CC(=O)c1ccccc1	addition of hydrogen chloride to the C=C bond	-0.798
C=CCC(=O)c1ccccc1 + nitric acid, O[N+](=O)[O-] ⇌ C=CCC(=O)c1cccc([N+](=O)[O-])c1 + water, O	nitration of the aromatic ring with nitric acid	-1.290
C=CCC(=O)c1ccccc1 + chlorine, ClCl ⇌ C=CCC(=O)c1cccc(Cl)c1 + hydrogen chloride, Cl	chlorination of the aromatic ring	-1.257
C=CCC(=O)c1ccccc1 + hydrogen cyanide, C#N ⇌ C=CCC(O)(C#N)c1ccccc1	addition of hydrogen cyanide to the carbonyl group	-0.427
C=CCC(=O)c1ccccc1 + hydrogen chloride, Cl ⇌ O=C(CCCCl)c1ccccc1	addition of hydrogen chloride to the C=C bond	-0.726
C=CCC(=O)c1ccccc1 + hydroxylamine, NO ⇌ C=CCC(=NO)c1ccccc1 + water, O	oxime formation	-0.455
C=Cc1cccc(C(=O)CC#N)c1 + water, O ⇌ CC(O)c1cccc(C(=O)CC#N)c1	addition of water to the C=C bond	-0.425
C=Cc1cccc(C(=O)CC#N)c1 + hydrogen bromide, Br ⇌ CC(Br)c1cccc(C(=O)CC#N)c1	addition of hydrogen bromide to the C=C bond	-0.720
C=Cc1cccc(C(=O)CC#N)c1 + water, O ⇌ C=Cc1cccc(C(=O)CC(N)=O)c1	addition of water to the C≡N bond	-0.919
C=Cc1cccc(C(=O)CC#N)c1 + 1,3-butadiene, C=CC=C ⇌ N#CCC(=O)c1cccc(C2CC=CCC2)c1	Diels-Alder reaction with 1,3-butadiene	-1.636
C=Cc1cccc(C(=O)CC#N)c1 + nitric acid, O[N+](=O)[O-] ⇌ C=Cc1cc(C(=O)CC#N)cc([N+](=O)[O-])c1 + water, O	nitration of the aromatic ring with nitric acid	-1.226
C=Cc1cccc(C(=O)CC#N)c1 + nitric acid, O[N+](=O)[O-] ⇌ C=Cc1cc(C(=O)CC#N)ccc1[N+](=O)[O-] + water, O	nitration of the aromatic ring with nitric acid	-1.078
C=Cc1cccc(C(=O)CC#N)c1 + methanol, CO ⇌ C=Cc1cccc(C(O)(CC#N)OC)c1	addition of methanol to the carbonyl group	-0.455
C=Cc1cccc(C(=O)CC#N)c1 + hydrogen, [H][H] ⇌ C=Cc1cccc(C(O)CC#N)c1	hydrogenation of the C=O bond	-0.678